Calculated positions (Å), relaxed molecules. Atoms in no particular order

Positions:
H1 -1.034 1.640 -1.834
H2 -3.940 -1.131 -0.202
H3 -0.529 1.971 1.222
H4 0.788 3.446 -1.997
H5 -0.688 -0.564 2.105
H6 0.254 0.476 -2.169
C7 0.708 1.830 -0.564
C8 1.474 2.759 -1.497
C9 1.424 -2.897 -0.135
H10 0.782 -2.271 3.136
C11 -1.020 -0.028 -0.539
H12 2.016 -3.558 -0.750
H13 2.201 3.356 -0.944
H14 -3.355 -0.440 1.298
H15 0.571 -1.838 -1.783
H16 -2.498 -1.817 0.577
C17 -0.289 0.991 -1.371
H18 0.713 3.218 1.097
C19 0.609 -1.928 -0.706
C20 -0.168 -1.084 0.089
C21 -0.099 -1.217 1.476
C22 0.723 -2.171 2.063
H23 -0.734 3.300 0.088
Cl24 2.502 -4.200 1.969
C25 1.477 -3.006 1.248
N26 -2.283 0.085 -0.406
H27 1.424 1.150 -0.093
C28 -3.038 -0.893 0.357
H29 2.009 2.199 -2.263
C30 0.000 2.622 0.527

Bonds of each atom but hydrogen, with their lengths:
C7: C8 1.523, C17 1.533, H27 1.094, C30 1.523
C8: H4 1.092, C7 1.523, H13 1.091, H29 1.089
C9: H12 1.080, C19 1.389, C25 1.388
C11: C17 1.505, C20 1.495, N26 1.275
C17: H1 1.091, H6 1.094, C7 1.533, C11 1.505
C19: C9 1.389, H15 1.081, C20 1.396
C20: C11 1.495, C19 1.396, C21 1.395
C21: H5 1.081, C20 1.395, C22 1.389
C22: H10 1.079, C21 1.389, C25 1.389
Cl24: C25 1.731
C25: C9 1.388, C22 1.389, Cl24 1.731
N26: C11 1.275, C28 1.452
C28: H2 1.088, H14 1.091, H16 1.093, N26 1.452
C30: H3 1.089, C7 1.523, H18 1.090, H23 1.091

Double bond: C11=N26
Aromatic bonds: C9:C19, C9:C25, C19:C20, C20:C21, C21:C22, C22:C25

SMILES: C/N=C(/CC(C)C)c1ccc(Cl)cc1

Atoms in the order of the SMILES: C28, N26, C11, C17, C7, C8, C30, C20, C21, C22, C25, Cl24, C9, C19

Positions:
H1 1.843 -0.308 -2.239
C2 0.274 -0.092 0.169
H3 -0.636 3.029 2.264
C4 1.576 1.959 -0.047
C5 -0.016 -1.339 -0.274
H6 -1.694 2.504 0.155
H7 0.337 -1.626 -1.258
C8 1.046 0.869 -0.628
H9 -2.604 1.638 2.222
H10 1.488 2.146 1.015
C11 -0.785 -2.348 0.426
H12 2.140 2.677 -0.626
O13 -0.195 -0.217 2.505
H14 1.787 1.423 -2.556
Si15 -1.371 2.003 1.504
C16 -0.306 0.399 1.457
C17 1.255 0.598 -2.089
C18 -1.029 -3.549 -0.119
H19 -1.157 -2.118 1.415
H20 0.303 0.459 -2.602
H21 -1.604 -4.298 0.407
H22 -0.650 -3.807 -1.099

Bonds of each atom but hydrogen, with their lengths:
C2: C5 1.355, C8 1.468, C16 1.495
C4: C8 1.344, H10 1.082, H12 1.081
C5: C2 1.355, H7 1.084, C11 1.449
C8: C2 1.468, C4 1.344, C17 1.501
C11: C5 1.449, C18 1.341, H19 1.081
O13: C16 1.221
Si15: H3 1.473, H6 1.475, H9 1.473, C16 1.926
C16: C2 1.495, O13 1.221, Si15 1.926
C17: H1 1.090, C8 1.501, H14 1.087, H20 1.090
C18: C11 1.341, H21 1.081, H22 1.082

Double bonds: C2=C5, C4=C8, C11=C18, O13=C16

SMILES: C=C/C=C(/C(=C)C)C(=O)[SiH3]

Atoms in the order of the SMILES: C18, C11, C5, C2, C8, C4, C17, C16, O13, Si15